# Vibrations, computed (isolated molecules, harmonic)

## N[C@@H](O)C(=O)CCF, C4H8FNO2

Frequencies (harmonic, cm-1): 25, 62, 105, 198, 255, 301, 347, 388, 430, 446, 529, 576, 716, 783, 867, 890, 976, 1053, 1066, 1110, 1142, 1170, 1203, 1244, 1282, 1290, 1386, 1398, 1428, 1453, 1481, 1517, 1676, 1776, 3026, 3058, 3079, 3122, 3141, 3508, 3596, 3709
Zero-point energy: 339.8 kJ/mol
Entropy at 298.15 K (vibrations below 60 cm^-1 counted as 60): 388.3 J/(mol K)
Rotational constants (GHz): 3.729, 1.158, 1.045

## N[C@@H](O)C(=O)CCO, C4H9NO3

Frequencies (harmonic, cm-1): 41, 58, 151, 196, 262, 286, 357, 383, 421, 445, 500, 525, 568, 727, 764, 871, 884, 966, 1042, 1060, 1102, 1139, 1158, 1182, 1233, 1262, 1290, 1384, 1400, 1400, 1430, 1444, 1481, 1514, 1678, 1755, 3020, 3027, 3050, 3094, 3113, 3504, 3595, 3713, 3817
Zero-point energy: 372.6 kJ/mol
Entropy at 298.15 K (vibrations below 60 cm^-1 counted as 60): 388.5 J/(mol K)
Rotational constants (GHz): 4.155, 1.168, 1.013

## N[C@@H](O)C(=O)C[SiH3], C3H9NO2Si

Frequencies (harmonic, cm-1): 37, 62, 116, 141, 251, 293, 357, 407, 458, 509, 534, 545, 623, 711, 756, 834, 872, 891, 941, 964, 969, 1059, 1120, 1137, 1156, 1209, 1248, 1291, 1397, 1451, 1483, 1674, 1754, 2256, 2268, 2277, 3036, 3067, 3136, 3503, 3591, 3696
Zero-point energy: 323.5 kJ/mol
Entropy at 298.15 K (vibrations below 60 cm^-1 counted as 60): 391.6 J/(mol K)
Rotational constants (GHz): 3.538, 1.241, 1.122

## NCC(=O)[C@@H](O)c1ccc(F)cc1, C9H10FNO2

Frequencies (harmonic, cm-1): 31, 34, 54, 74, 159, 182, 198, 234, 314, 353, 369, 416, 421, 423, 483, 499, 562, 583, 640, 712, 743, 771, 832, 835, 851, 882, 922, 941, 962, 980, 1034, 1051, 1108, 1146, 1163, 1175, 1185, 1226, 1257, 1267, 1315, 1321, 1366, 1387, 1396, 1428, 1450, 1461, 1551, 1646, 1658, 1679, 1769, 2994, 3042, 3086, 3176, 3198, 3217, 3218, 3511, 3588, 3694
Zero-point energy: 473.9 kJ/mol
Entropy at 298.15 K (vibrations below 60 cm^-1 counted as 60): 464.3 J/(mol K)
Rotational constants (GHz): 1.419, 0.445, 0.394

## NC[C@@H](O)C(=O)CC1CC1, C7H13NO2

Frequencies (harmonic, cm-1): 51, 55, 94, 118, 140, 211, 265, 298, 340, 357, 378, 453, 508, 538, 602, 699, 779, 795, 836, 855, 868, 909, 933, 962, 987, 1034, 1052, 1077, 1082, 1109, 1140, 1151, 1198, 1203, 1223, 1237, 1246, 1279, 1310, 1336, 1370, 1421, 1428, 1452, 1472, 1478, 1514, 1520, 1654, 1762, 3000, 3016, 3047, 3079, 3107, 3144, 3149, 3163, 3231, 3244, 3508, 3595, 3691
Zero-point energy: 524.9 kJ/mol
Entropy at 298.15 K (vibrations below 60 cm^-1 counted as 60): 429.5 J/(mol K)
Rotational constants (GHz): 2.228, 0.793, 0.721

## NC[C@@H](O)C(=O)Cc1ccncc1, C9H12N2O2

Frequencies (harmonic, cm-1): 36, 48, 63, 93, 119, 197, 239, 280, 296, 315, 363, 386, 477, 485, 501, 557, 604, 635, 677, 690, 753, 806, 820, 849, 893, 895, 919, 954, 980, 988, 1007, 1008, 1071, 1093, 1101, 1131, 1139, 1182, 1226, 1242, 1249, 1261, 1272, 1309, 1336, 1364, 1373, 1411, 1444, 1446, 1471, 1508, 1530, 1610, 1643, 1663, 1762, 3049, 3059, 3079, 3112, 3147, 3170, 3173, 3190, 3198, 3507, 3608, 3649
Zero-point energy: 542.6 kJ/mol
Entropy at 298.15 K (vibrations below 60 cm^-1 counted as 60): 457.7 J/(mol K)
Rotational constants (GHz): 1.281, 0.605, 0.562